**Calculated geometry and vibrations (isolated molecules, Å, at the energy minimum)**

**C[S@](=O)CC[C@@H](Br)c1cccs1, C8H11BrOS2**

23
C8H11BrOS2
H 0.4844 2.6579 -0.8877
C -2.4609 -2.1996 -0.9739
O 0.9987 0.8537 2.0040
C -2.1992 -2.1524 0.3651
C 1.2938 0.6694 -0.6350
H 3.8771 -0.2166 0.2102
C -1.0978 1.3956 -0.1725
H -2.8473 -3.0245 -1.5479
H -0.9172 1.6320 0.8706
H 0.9459 -0.3637 -0.5739
H -2.3463 -2.9889 1.0303
H -1.4201 -0.6242 1.7824
H 3.6757 -0.2247 1.9816
H 2.5862 -1.2112 0.9702
S -2.1380 -0.7017 -1.7403
C -1.7216 -0.8779 0.7770
C 3.1609 -0.2885 1.0268
H 2.1014 0.7377 -1.3662
H -0.0834 1.4797 -2.0594
Br -2.4409 2.7097 -0.7591
C 0.1609 1.6228 -1.0057
S 2.0266 1.0998 0.9590
C -1.6387 0.0156 -0.2555

Harmonic vibrations (cm^-1): 33, 38, 41, 86, 100, 146, 173, 203, 214, 256, 271, 319, 368, 405, 452, 524, 578, 590, 643, 663, 702, 712, 732, 761, 842, 859, 872, 920, 938, 952, 971, 1000, 1062, 1089, 1100, 1101, 1155, 1185, 1219, 1238, 1273, 1310, 1336, 1356, 1372, 1414, 1441, 1456, 1474, 1477, 1486, 1575, 3038, 3043, 3048, 3096, 3105, 3149, 3151, 3160, 3214, 3226, 3254
Zero-point energy: 460.4 kJ/mol
Entropy at 298.15 K (vibrations below 60 cm^-1 counted as 60): 493.0 J/(mol K)
Rotational constants (GHz): 0.617, 0.394, 0.279

**CS[C@H](Br)CCB(O)O, C4H10BBrO2S**

19
C4H10BBrO2S
C 0.7250 -0.5297 0.0443
H 0.5957 -2.8459 1.8360
H -2.8362 0.9817 1.1449
C -0.3007 1.5742 -0.9923
C 1.5683 -2.7902 1.3519
S 2.0570 -1.0803 1.0931
H -0.2318 -0.8155 0.4708
O -2.8829 1.7148 -1.1046
B -1.7510 1.4203 -0.3965
C 0.8271 0.9721 -0.1578
H -2.7067 1.9838 -2.0055
H -0.1083 2.6468 -1.1029
H 0.8174 1.4136 0.8413
H 2.3187 -3.2338 2.0014
H 1.5492 -3.3226 0.4040
O -1.9102 1.0031 0.8911
H 1.7972 1.1943 -0.6051
Br 0.7425 -1.4560 -1.7078
H -0.2704 1.1691 -2.0064

Harmonic vibrations (cm^-1): 26, 31, 64, 103, 156, 168, 180, 224, 266, 295, 369, 430, 447, 518, 526, 544, 635, 739, 747, 781, 854, 948, 962, 980, 1008, 1015, 1039, 1114, 1154, 1199, 1215, 1270, 1325, 1356, 1385, 1420, 1425, 1455, 1473, 1484, 1491, 3022, 3040, 3046, 3068, 3088, 3128, 3139, 3151, 3845, 3896
Zero-point energy: 390.2 kJ/mol
Entropy at 298.15 K (vibrations below 60 cm^-1 counted as 60): 456.1 J/(mol K)
Rotational constants (GHz): 1.246, 0.575, 0.461

**CSCC[C@H](Br)CC(C)=O, C7H13BrOS**

23
C7H13BrOS
H -2.4638 0.2268 2.0646
H 2.2336 0.0921 -3.3669
H -1.1284 -0.3087 0.0623
C -1.0384 0.6787 0.5186
H 0.5277 -0.0693 -3.7436
H -1.4066 1.5834 2.4455
C 0.9972 -0.3367 -1.6746
C -1.4407 0.5961 1.9857
H -0.1019 -2.7667 2.8273
H 1.4866 -1.5256 -3.3779
Br 0.5621 3.0133 0.8738
H 1.7449 1.6090 -1.3253
S -0.3698 -0.4337 3.0120
O 0.9081 -1.2973 -0.9406
C -0.6066 -2.0292 2.2076
C 1.3344 -0.4787 -3.1351
H -1.7315 1.3443 -0.0022
H -0.1673 -2.0431 1.2132
H 1.0745 0.6012 0.9082
H 0.0714 1.5876 -1.8153
C 0.7997 1.0824 -1.1757
H -1.6659 -2.2770 2.1603
C 0.3808 1.1509 0.2782

Harmonic vibrations (cm^-1): 30, 36, 80, 92, 98, 108, 147, 176, 210, 230, 270, 301, 354, 386, 474, 516, 548, 664, 686, 748, 788, 829, 852, 941, 961, 972, 986, 1016, 1057, 1094, 1141, 1171, 1185, 1200, 1239, 1286, 1319, 1348, 1361, 1371, 1400, 1413, 1455, 1465, 1473, 1474, 1482, 1486, 1505, 1769, 3035, 3039, 3041, 3046, 3051, 3081, 3086, 3111, 3116, 3130, 3133, 3148, 3165
Zero-point energy: 498.7 kJ/mol
Entropy at 298.15 K (vibrations below 60 cm^-1 counted as 60): 485.4 J/(mol K)
Rotational constants (GHz): 0.680, 0.665, 0.363

**CSCC[C@H](Br)OC(C)=O, C6H11BrO2S**

21
C6H11BrO2S
H 1.0600 -1.3605 0.6313
H 1.3148 0.5497 -1.7521
C 0.0313 -1.7831 -2.8962
H 2.1255 0.7182 -0.2033
S -0.3454 -1.9551 -1.1436
O -0.0373 0.8944 1.2304
H 0.0109 -0.7441 -3.2163
C 1.1157 -1.1626 -0.4381
H -2.1754 0.9560 3.7093
H 1.0016 -2.2226 -3.1205
C -1.2641 1.0868 1.8029
C 0.0335 1.0970 -0.1572
Br 0.2516 3.0056 -0.5364
H -0.9056 0.8241 -0.6252
H -0.7685 -0.1171 3.4870
H -0.5187 1.6081 3.7169
H 2.0052 -1.6636 -0.8211
C 1.2243 0.3387 -0.6874
O -2.2379 1.3929 1.1776
H -0.7370 -2.3290 -3.4380
C -1.1844 0.8662 3.2800

Harmonic vibrations (cm^-1): 17, 41, 54, 66, 94, 108, 156, 170, 188, 241, 293, 316, 400, 433, 472, 596, 646, 675, 709, 749, 828, 874, 951, 976, 985, 995, 1036, 1072, 1083, 1129, 1196, 1213, 1248, 1276, 1327, 1359, 1372, 1401, 1416, 1464, 1475, 1480, 1485, 1487, 1495, 1829, 3042, 3053, 3062, 3066, 3108, 3121, 3129, 3142, 3147, 3158, 3184
Zero-point energy: 437.1 kJ/mol
Entropy at 298.15 K (vibrations below 60 cm^-1 counted as 60): 485.5 J/(mol K)
Rotational constants (GHz): 0.896, 0.524, 0.381

**CSCC[C@H](Br)c1ccc(C)cc1, C11H15BrS**

28
C11H15BrS
C -0.8324 -0.7202 2.3070
C 1.5458 1.1100 -1.2108
H -2.0333 0.3660 4.4213
H 3.9932 0.8671 -2.7289
H -3.1403 1.3990 3.5142
C -0.1871 -1.0638 1.1219
H 3.2819 -0.7635 -2.8225
H -2.2426 0.4859 -1.0692
C -1.9853 0.0587 2.2943
C 3.8386 -0.0699 -2.1966
H -3.3722 1.0961 1.0265
H 0.8892 -1.6244 -1.1398
H -3.5181 -0.3019 3.7526
H 1.0384 1.4408 -0.3044
C 0.0732 -0.9428 -1.3602
C -2.7061 0.4021 3.5668
C -2.4755 0.4907 1.0591
H 1.0895 -0.0144 -3.0030
C -1.8345 0.1547 -0.1231
C -0.6799 -0.6292 -0.1042
H 0.7144 -1.6617 1.1513
S 3.0100 0.2269 -0.6253
H -0.4307 -1.0635 3.2515
C 0.5963 0.2911 -2.0802
H 4.8062 -0.5079 -1.9649
H -0.2469 0.9235 -2.3658
Br -1.0624 -1.9486 -2.6148
H 1.8703 1.9992 -1.7527

Harmonic vibrations (cm^-1): 19, 31, 35, 39, 68, 104, 139, 158, 178, 189, 244, 287, 322, 351, 398, 412, 442, 511, 541, 642, 667, 690, 728, 748, 758, 810, 840, 850, 852, 952, 963, 974, 982, 986, 1009, 1037, 1043, 1065, 1094, 1132, 1173, 1184, 1203, 1221, 1242, 1256, 1306, 1328, 1340, 1358, 1367, 1388, 1418, 1448, 1462, 1475, 1488, 1497, 1497, 1502, 1554, 1624, 1664, 3040, 3040, 3046, 3051, 3094, 3107, 3108, 3127, 3129, 3130, 3145, 3170, 3172, 3186, 3189
Zero-point energy: 610.2 kJ/mol
Entropy at 298.15 K (vibrations below 60 cm^-1 counted as 60): 522.0 J/(mol K)
Rotational constants (GHz): 0.545, 0.364, 0.242

**CSCC[C@H](Br)c1cccs1, C8H11BrS2**

22
C8H11BrS2
C 0.6877 -0.8266 3.4227
S -0.0210 1.3850 -2.4089
C -1.2726 -0.7705 -1.8471
H 2.0711 0.1422 1.0985
H 1.5829 -1.1860 2.9206
H -1.9218 1.8326 -3.8645
C -2.0880 -0.0738 -2.7801
C -0.1158 -0.1040 -1.5480
Br 2.5897 -1.0153 -1.5123
S -0.6561 -0.5214 2.2629
C -1.5315 1.1104 -3.1680
H 0.6011 -1.4540 -0.1090
H 0.9156 0.0758 3.9874
H 0.3065 1.6549 2.0434
C 1.2556 0.5138 0.4786
H -3.0366 -0.4344 -3.1454
H 1.6178 1.4203 -0.0121
H -0.7697 1.2325 0.7156
C 0.9226 -0.5282 -0.5774
H 0.3419 -1.5946 4.1098
C 0.0454 0.8644 1.3391
H -1.5247 -1.7233 -1.4057

Harmonic vibrations (cm^-1): 24, 36, 40, 83, 104, 141, 171, 192, 240, 270, 305, 396, 444, 518, 576, 591, 651, 677, 713, 725, 749, 762, 821, 852, 872, 918, 941, 973, 980, 1028, 1062, 1093, 1101, 1160, 1170, 1224, 1240, 1273, 1313, 1352, 1358, 1371, 1410, 1461, 1475, 1478, 1489, 1497, 1577, 3041, 3045, 3051, 3096, 3109, 3127, 3129, 3146, 3211, 3228, 3255
Zero-point energy: 450.6 kJ/mol
Entropy at 298.15 K (vibrations below 60 cm^-1 counted as 60): 479.2 J/(mol K)
Rotational constants (GHz): 0.634, 0.470, 0.312